## Computed acidities (gas phase, 298.15 K, ±0.019 eV)

### CC(C)(CO)CS

ion formed: atom, deprotonation enthalpy (eV)
CC(C)(CO)C[S-]: S, 14.870
CC(C)(C[O-])CS: O, 15.989

### C#CCN(C)C

[C-]#CCN(C)C: C, 16.340